Calculated tautomeric equilibria (isolated molecules, 298.15 K, ±0.3 kcal/mol)

{"tautomer_a": "C=C1NC(C(C)C)=CS1", "tautomer_b": "Cc1nc(C(C)C)cs1", "delta_h_a_to_b_kcal_per_mol": -22.9, "delta_g_a_to_b_kcal_per_mol": -23.4}
{"tautomer_a": "C=C1NC(C(F)(F)F)=CS1", "tautomer_b": "Cc1nc(C(F)(F)F)cs1", "delta_h_a_to_b_kcal_per_mol": -23.6, "delta_g_a_to_b_kcal_per_mol": -24.0}
{"tautomer_a": "C=C1NC(Cl)=CS1", "tautomer_b": "Cc1nc(Cl)cs1", "delta_h_a_to_b_kcal_per_mol": -23.7, "delta_g_a_to_b_kcal_per_mol": -23.9}
{"tautomer_a": "C=C1NC(N(C)C)=CS1", "tautomer_b": "Cc1nc(N(C)C)cs1", "delta_h_a_to_b_kcal_per_mol": -24.2, "delta_g_a_to_b_kcal_per_mol": -24.8}
{"tautomer_a": "C=C1N=C(O)CS1", "tautomer_b": "Cc1nc(O)cs1", "delta_h_a_to_b_kcal_per_mol": -10.9, "delta_g_a_to_b_kcal_per_mol": -11.5}
{"tautomer_a": "CC1=NC(=O)CS1", "tautomer_b": "Cc1nc(O)cs1", "delta_h_a_to_b_kcal_per_mol": 1.5, "delta_g_a_to_b_kcal_per_mol": 1.9}
{"tautomer_a": "C=C1NC(=O)CS1", "tautomer_b": "Cc1nc(O)cs1", "delta_h_a_to_b_kcal_per_mol": -1.8, "delta_g_a_to_b_kcal_per_mol": -2.0}
{"tautomer_a": "C=C1NC(S)=CS1", "tautomer_b": "Cc1nc(S)cs1", "delta_h_a_to_b_kcal_per_mol": -22.3, "delta_g_a_to_b_kcal_per_mol": -23.2}
{"tautomer_a": "C=C1NC(=S)CS1", "tautomer_b": "Cc1nc(S)cs1", "delta_h_a_to_b_kcal_per_mol": -9.3, "delta_g_a_to_b_kcal_per_mol": -10.5}
{"tautomer_a": "C=C1N=C(S)CS1", "tautomer_b": "Cc1nc(S)cs1", "delta_h_a_to_b_kcal_per_mol": -14.6, "delta_g_a_to_b_kcal_per_mol": -15.8}
{"tautomer_a": "CC1=NC(=S)CS1", "tautomer_b": "Cc1nc(S)cs1", "delta_h_a_to_b_kcal_per_mol": -7.7, "delta_g_a_to_b_kcal_per_mol": -8.2}
{"tautomer_a": "C=C1NC([N+](=O)[O-])=CS1", "tautomer_b": "Cc1nc([N+](=O)[O-])cs1", "delta_h_a_to_b_kcal_per_mol": -21.3, "delta_g_a_to_b_kcal_per_mol": -21.4}
{"tautomer_a": "FC1=CSC(=Cc2ccccc2)N1", "tautomer_b": "Fc1csc(Cc2ccccc2)n1", "delta_h_a_to_b_kcal_per_mol": -20.4, "delta_g_a_to_b_kcal_per_mol": -20.2}
{"tautomer_a": "N#Cc1csc(C(=N)O)n1", "tautomer_b": "N#Cc1csc(C(N)=O)n1", "delta_h_a_to_b_kcal_per_mol": -12.7, "delta_g_a_to_b_kcal_per_mol": -13.2}
{"tautomer_a": "N#Cc1csc(=N)[nH]1", "tautomer_b": "N#Cc1csc(N)n1", "delta_h_a_to_b_kcal_per_mol": -13.2, "delta_g_a_to_b_kcal_per_mol": -12.7}
{"tautomer_a": "N#Cc1nc(C(=N)O)cs1", "tautomer_b": "N#Cc1nc(C(N)=O)cs1", "delta_h_a_to_b_kcal_per_mol": -13.4, "delta_g_a_to_b_kcal_per_mol": -13.8}